# Electron affinities of radicals (computed, gas phase, 298.15 K, ±2 kJ/mol)

radical: anion | electron affinity (kJ/mol)
[CH2]C(=O)NCC#CCC1CC1: [CH2-]C(=O)NCC#CCC1CC1 | 161.8
CC(=O)[N]CC#CCC1CC1: CC(=O)[N-]CC#CCC1CC1 | 277.1
[NH]C(Cc1ccccc1)NC(=O)c1ccccc1: [NH-]C(Cc1ccccc1)NC(=O)c1ccccc1 | 167.4
NC(Cc1ccccc1)[N]C(=O)c1ccccc1: NC(Cc1ccccc1)[N-]C(=O)c1ccccc1 | 303.7
CCc1cccc(S(=O)(=O)[N]CC(=O)O)c1: CCc1cccc(S(=O)(=O)[N-]CC(=O)O)c1 | 386.9
CCc1cccc(S(=O)(=O)N[CH]C(=O)O)c1: CCc1cccc(S(=O)(=O)N[CH-]C(=O)O)c1 | 219.6
CCc1cccc(S(=O)(=O)NCC([O])=O)c1: CCc1cccc(S(=O)(=O)NCC(=O)[O-])c1 | 425.7
[CH2]S(=O)CN(C=O)CCC(=O)O: [CH2-]S(=O)CN(C=O)CCC(=O)O | 243.0
CS(=O)[CH]N(C=O)CCC(=O)O: CS(=O)[CH-]N(C=O)CCC(=O)O | 260.3
CS(=O)CN(C=O)C[CH]C(=O)O: CS(=O)CN(C=O)C[CH-]C(=O)O | 260.7
CS(=O)CN(C=O)CCC([O])=O: CS(=O)CN(C=O)CCC(=O)[O-] | 399.4
COc1nnc([N]N)s1: COc1nnc([N-]N)s1 | 159.8
COc1nnc(N[NH])s1: COc1nnc(N[NH-])s1 | 113.4
[CH2]C(=O)Oc1ccnc(F)n1: [CH2-]C(=O)Oc1ccnc(F)n1 | 271.9